Conformers (computed, gas phase, atoms numbered as in the SMILES, hydrogens last, ±0.4 kJ/mol)

**CC(=O)c1snnc1[C@@H](C)[C@@H]1CC[C@H]2CNC[C@@H]2S1**

| conformer | shape | ΔE (kJ/mol) |
| --- | --- | --- |
| 1 | C1-C2-C4-S5 -20°; N7-C8-C9-C10 -65°; C8-C9-C11-C12 -179°; C9 on C11 equatorial; C15 on C14 equatorial; C17 on C18 equatorial | 0.00 |
| 2 | C1-C2-C4-S5 -20°; N7-C8-C9-C10 -67°; C8-C9-C11-C12 -179°; C9 on C11 equatorial; C15 on C14 equatorial; C17 on C18 equatorial | 0.75 |
| 3 | C1-C2-C4-S5 -177°; N7-C8-C9-C10 -58°; C8-C9-C11-C12 -178°; C9 on C11 equatorial; C15 on C14 equatorial; C17 on C18 equatorial | 2.20 |
| 4 | C1-C2-C4-S5 31°; N7-C8-C9-C10 97°; C8-C9-C11-C12 159°; C9 on C11 equatorial; C15 on C14 equatorial; C17 on C18 equatorial | 2.56 |
| 5 | C1-C2-C4-S5 -4°; N7-C8-C9-C10 -41°; C8-C9-C11-C12 66°; C9 on C11 equatorial; C15 on C14 equatorial; C17 on C18 equatorial | 5.51 |

**CC(=O)c1snnc1[C@@H](C)[C@@H]1CC[C@H]2CNC[C@H]2S1**

| conformer | shape | ΔE (kJ/mol) |
| --- | --- | --- |
| 1 | C1-C2-C4-S5 -21°; N7-C8-C9-C10 -67°; C8-C9-C11-C12 179°; C9 on C11 equatorial; C15 on C14 equatorial; C17 on C18 axial | 0.00 |
| 2 | C1-C2-C4-S5 33°; N7-C8-C9-C10 95°; C8-C9-C11-C12 160°; C9 on C11 equatorial; C15 on C14 equatorial; C17 on C18 axial | 0.38 |
| 3 | C1-C2-C4-S5 -178°; N7-C8-C9-C10 -59°; C8-C9-C11-C12 179°; C9 on C11 equatorial; C15 on C14 equatorial; C17 on C18 axial | 2.20 |
| 4 | C1-C2-C4-S5 13°; N7-C8-C9-C10 -29°; C8-C9-C11-C12 -69°; C9 on C11 equatorial; C15 on C14 equatorial; C17 on C18 axial | 3.84 |
| 5 | C1-C2-C4-S5 -6°; N7-C8-C9-C10 -98°; C8-C9-C11-C12 -84°; C9 on C11 equatorial; C15 on C14 equatorial; C17 on C18 axial | 6.99 |

**CC(=O)c1snnc1CNc1ccccc1S(N)(=O)=O**

| conformer | shape | ΔE (kJ/mol) |
| --- | --- | --- |
| 1 | C1-C2-C4-S5 -7°; N7-C8-C9-N10 116°; C8-C9-N10-C11 -64°; C9-N10-C11-C12 -13°; C15-C16-S17-N18 -113°; hydrogen bond N10-H···O3 2.24 Å; hydrogen bond N10-H···O19 2.06 Å | 0.00 |
| 2 | C1-C2-C4-S5 6°; N7-C8-C9-N10 -115°; C8-C9-N10-C11 65°; C9-N10-C11-C12 42°; C15-C16-S17-N18 135°; hydrogen bond N10-H···O3 2.25 Å | 3.15 |
| 3 | C1-C2-C4-S5 6°; N7-C8-C9-N10 -122°; C8-C9-N10-C11 72°; C9-N10-C11-C12 -3°; C15-C16-S17-N18 -113°; hydrogen bond N10-H···O19 2.03 Å; hydrogen bond N18-H···O3 2.26 Å | 4.49 |
| 4 | C1-C2-C4-S5 -118°; N7-C8-C9-N10 -145°; C8-C9-N10-C11 79°; C9-N10-C11-C12 -5°; C15-C16-S17-N18 -86°; hydrogen bond N10-H···O20 1.90 Å; hydrogen bond N18-H···O3 2.00 Å | 4.82 |
| 5 | C1-C2-C4-S5 -10°; N7-C8-C9-N10 113°; C8-C9-N10-C11 -57°; C9-N10-C11-C12 -37°; C15-C16-S17-N18 -21°; hydrogen bond N10-H···O19 2.08 Å | 11.37 |